# Computed vibrations of CC#CC(=O)C(C)=O, C6H6O2 (isolated molecules, harmonic)

Harmonic vibrations (cm^-1): 11, 38, 73, 122, 132, 240, 305, 342, 390, 415, 467, 612, 641, 711, 898, 1006, 1037, 1050, 1058, 1169, 1313, 1402, 1417, 1467, 1473, 1485, 1488, 1718, 1778, 2294, 3054, 3058, 3130, 3131, 3137, 3175
Zero-point energy: 64.7 kcal/mol
Entropy at 298.15 K (vibrations below 60 cm^-1 counted as 60): 403.5 J/(mol K)
Rotational constants (GHz): 4.453, 1.122, 0.906